Bond strengths, computed (isolated molecules, 298.15 K, some bonds left out, from a machine-learned potential, ±2 kJ/mol):

CCNC(=O)C(C)N:

bond: radicals formed, bond dissociation enthalpy (kJ/mol)
- C-C: [CH3] + [CH2]NC(=O)C(C)N, 348
- C-N: [CH2]C + CC(N)C([NH])=O, 409
- C-N: CC[NH] + CC(N)[C]=O, 410
- C-C: CCN[C]=O + C[CH]N, 346
- C-C: CCNC(=O)[CH]N + [CH3], 329
- C-N: C[CH]C(=O)NCC + [NH2], 345
- C-H: [CH2]CNC(=O)C(C)N + [H], 428
- C-H: C[CH]NC(=O)C(C)N + [H], 387
- N-H: CC[N]C(=O)C(C)N + [H], 455
- C-H: CCNC(=O)[C](C)N + [H], 348
- C-H: [CH2]C(N)C(=O)NCC + [H], 428
- N-H: CCNC(=O)C(C)[NH] + [H], 420

CCNC(=O)C(N)C#N:

- C-C: [CH3] + [CH2]NC(=O)C(N)C#N, 351
- C-N: [CH2]C + N#CC(N)C([NH])=O, 413
- C-N: CC[NH] + N#CC(N)[C]=O, 421
- C-C: CCN[C]=O + N#C[CH]N, 293
- C-N: CCNC(=O)[CH]C#N + [NH2], 314
- C-C: CCNC(=O)[CH]N + [C]#N, 434
- C-H: [CH2]CNC(=O)C(N)C#N + [H], 429
- C-H: C[CH]NC(=O)C(N)C#N + [H], 389
- N-H: CC[N]C(=O)C(N)C#N + [H], 455
- C-H: CCNC(=O)[C](N)C#N + [H], 309
- N-H: CCNC(=O)C([NH])C#N + [H], 425

CCNC(=O)C(N)C(=O)O:

- C-C: [CH3] + [CH2]NC(=O)C(N)C(=O)O, 352
- C-N: [CH2]C + [NH]C(=O)C(N)C(=O)O, 417
- C-N: CC[NH] + NC([C]=O)C(=O)O, 438
- C-C: CCN[C]=O + N[CH]C(=O)O, 306
- C-N: CCNC(=O)[CH]C(=O)O + [NH2], 349
- C-C: CCNC(=O)[CH]N + O=[C]O, 351
- C-O: CCNC(=O)C(N)[C]=O + [OH], 480
- C-H: [CH2]CNC(=O)C(N)C(=O)O + [H], 429
- C-H: C[CH]NC(=O)C(N)C(=O)O + [H], 389
- N-H: CC[N]C(=O)C(N)C(=O)O + [H], 466
- C-H: CCNC(=O)[C](N)C(=O)O + [H], 333
- N-H: CCNC(=O)C([NH])C(=O)O + [H], 424

CCNC(=O)C(N)C(=O)OC:

- C-C: [CH3] + [CH2]NC(=O)C(N)C(=O)OC, 349
- C-N: [CH2]C + COC(=O)C(N)C([NH])=O, 415
- C-N: CC[NH] + COC(=O)C(N)[C]=O, 417
- C-C: CCN[C]=O + COC(=O)[CH]N, 290
- C-N: CCNC(=O)[CH]C(=O)OC + [NH2], 329
- C-C: CCNC(=O)[CH]N + CO[C]=O, 336
- C-O: CCNC(=O)C(N)[C]=O + C[O], 424
- C-H: [CH2]CNC(=O)C(N)C(=O)OC + [H], 428
- C-H: C[CH]NC(=O)C(N)C(=O)OC + [H], 388
- N-H: CC[N]C(=O)C(N)C(=O)OC + [H], 464
- C-H: CCNC(=O)[C](N)C(=O)OC + [H], 298
- N-H: CCNC(=O)C([NH])C(=O)OC + [H], 428
- C-H: [CH2]OC(=O)C(N)C(=O)NCC + [H], 421

CCNC(=O)C(N)C(C)=O:

- C-C: [CH3] + [CH2]NC(=O)C(N)C(C)=O, 348
- C-N: [CH2]C + CC(=O)C(N)C([NH])=O, 414
- C-N: CC[NH] + CC(=O)C(N)[C]=O, 428
- C-N: CCNC(=O)[CH]C(C)=O + [NH2], 334
- C-C: CCNC(=O)[CH]N + C[C]=O, 307
- C-C: CCNC(=O)C(N)[C]=O + [CH3], 371
- C-H: [CH2]CNC(=O)C(N)C(C)=O + [H], 428
- C-H: C[CH]NC(=O)C(N)C(C)=O + [H], 386
- N-H: CC[N]C(=O)C(N)C(C)=O + [H], 467
- C-H: CCNC(=O)[C](N)C(C)=O + [H], 306
- N-H: CCNC(=O)C([NH])C(C)=O + [H], 427
- C-H: [CH2]C(=O)C(N)C(=O)NCC + [H], 400

CCNC(=O)C(N)C(N)=O:

- C-C: [CH3] + [CH2]NC(=O)C(N)C(N)=O, 349
- C-N: [CH2]C + [NH]C(=O)C(N)C(N)=O, 412
- C-N: CC[NH] + NC(=O)C(N)[C]=O, 439
- C-C: CCN[C]=O + N[CH]C(N)=O, 320
- C-N: CCNC(=O)[CH]C(N)=O + [NH2], 352
- C-C: CCNC(=O)[CH]N + N[C]=O, 338
- C-N: CCNC(=O)C(N)[C]=O + [NH2], 445
- C-H: [CH2]CNC(=O)C(N)C(N)=O + [H], 428
- C-H: C[CH]NC(=O)C(N)C(N)=O + [H], 390
- N-H: CC[N]C(=O)C(N)C(N)=O + [H], 464
- C-H: CCNC(=O)[C](N)C(N)=O + [H], 334
- N-H: CCNC(=O)C([NH])C(N)=O + [H], 424
- N-H: CCNC(=O)C(N)C([NH])=O + [H], 477

CCNC(=O)C(N)C1CC1:

- C-C: [CH3] + [CH2]NC(=O)C(N)C1CC1, 348
- C-N: [CH2]C + [NH]C(=O)C(N)C1CC1, 410
- C-N: CC[NH] + NC([C]=O)C1CC1, 414
- C-C: CCN[C]=O + N[CH]C1CC1, 344
- C-N: CCNC(=O)[CH]C1CC1 + [NH2], 335
- C-C: CCNC(=O)[CH]N + [CH]1CC1, 366
- C-H: [CH2]CNC(=O)C(N)C1CC1 + [H], 428
- C-H: C[CH]NC(=O)C(N)C1CC1 + [H], 387
- N-H: CC[N]C(=O)C(N)C1CC1 + [H], 460
- C-H: CCNC(=O)[C](N)C1CC1 + [H], 356
- N-H: CCNC(=O)C([NH])C1CC1 + [H], 423
- C-H: CCNC(=O)C(N)[C]1CC1 + [H], 445
- C-H: CCNC(=O)C(N)C1[CH]C1 + [H], 456

CCNC(=O)C(N)C=O:

- C-C: [CH3] + [CH2]NC(=O)C(N)C=O, 349
- C-N: [CH2]C + [NH]C(=O)C(N)C=O, 424
- C-N: CC[NH] + NC([C]=O)C=O, 427
- C-C: CCN[C]=O + N[CH]C=O, 277
- C-N: CCNC(=O)[CH]C=O + [NH2], 333
- C-C: CCNC(=O)[CH]N + [CH]=O, 307
- C-H: [CH2]CNC(=O)C(N)C=O + [H], 428
- C-H: C[CH]NC(=O)C(N)C=O + [H], 387
- N-H: CC[N]C(=O)C(N)C=O + [H], 471
- C-H: CCNC(=O)[C](N)C=O + [H], 321
- N-H: CCNC(=O)C([NH])C=O + [H], 427
- C-H: CCNC(=O)C(N)[C]=O + [H], 391